A relaxed molecule: calculated positions (Å); atoms in no particular order

atom x y z
C1 1.052 0.548 -0.909
C2 1.797 1.813 -1.331
C3 -1.397 -1.034 1.487
C4 -0.681 0.149 1.075
H5 0.209 0.202 -2.863
C6 -0.661 1.442 0.913
H7 -0.691 -0.574 -1.553
C8 -0.792 -2.230 1.476
C9 -0.137 0.322 -1.835
H10 -3.408 -0.413 1.102
C11 -2.820 -0.836 1.917
H12 1.137 2.680 -1.291
H13 -3.272 -1.776 2.224
H14 1.448 0.790 1.226
H15 2.842 -0.526 -0.311
C16 1.999 -0.649 -0.994
H17 2.180 1.720 -2.349
H18 1.481 -1.572 -0.732
H19 -1.314 -3.123 1.789
H20 2.643 2.004 -0.669
H21 -1.156 2.393 0.992
H22 0.238 -2.325 1.160
H23 -0.827 1.166 -1.805
H24 -2.871 -0.133 2.750
H25 2.397 -0.757 -2.004
C26 0.602 0.716 0.539

Bonds of each atom but hydrogen, with their lengths:
C1: C2 1.528, C9 1.524, C16 1.529, C26 1.526
C2: C1 1.528, H12 1.090, H17 1.092, H20 1.091
C3: C4 1.443, C8 1.340, C11 1.500
C4: C3 1.443, C6 1.303, C26 1.502
C6: C4 1.303, H21 1.075, C26 1.504
C8: C3 1.340, H19 1.081, H22 1.082
C9: C1 1.524, H5 1.091, H7 1.091, H23 1.091
C11: C3 1.500, H10 1.090, H13 1.087, H24 1.091
C16: C1 1.529, H15 1.092, H18 1.090, H25 1.091
C26: C1 1.526, C4 1.502, C6 1.504, H14 1.092

Double bonds: C3=C8, C4=C6

SMILES: C=C(C)C1=C[C@@H]1C(C)(C)C

Atoms in the order of the SMILES: C8, C3, C11, C4, C6, C26, C1, C16, C2, C9